# Binding of pairs of molecules (computed, gas phase, best geometry found, against the relaxed molecules far apart, machine-learned potential, ±0.4 kJ/mol)

{"pair": "CCC1=CCC1 with CN(C)C", "energy_gained_on_contact_kj_per_mol": 11.0}
{"pair": "C=CC(C)=N with C=O", "energy_gained_on_contact_kj_per_mol": 17.4}
{"pair": "COCCF with Cc1ccccc1", "energy_gained_on_contact_kj_per_mol": 18.3}
{"pair": "O=C(CO)C[SiH3] with c1ccoc1", "energy_gained_on_contact_kj_per_mol": 19.6}
{"pair": "C/C=C/P with c1cc[nH]c1", "energy_gained_on_contact_kj_per_mol": 20.5}
{"pair": "CCCN(C)C with S", "energy_gained_on_contact_kj_per_mol": 21.2}
{"pair": "CC(=O)OC[SiH3] with CC(C)=O", "energy_gained_on_contact_kj_per_mol": 26.8}
{"pair": "CC(=O)C#[N+][O-] with F", "energy_gained_on_contact_kj_per_mol": 34.1}
{"pair": "C[NH3+] with CC(C)(C)C", "energy_gained_on_contact_kj_per_mol": 34.7}
{"pair": "N#C[C@@H](N)C[SiH3] with NC=O", "energy_gained_on_contact_kj_per_mol": 36.7}
{"pair": "N/C=C/CBr with CC(N)=O", "energy_gained_on_contact_kj_per_mol": 40.0}
{"pair": "CC(C)/C=N/O with CC(N)=O", "energy_gained_on_contact_kj_per_mol": 40.4}